## Proton affinities (calculated, isolated molecules, 298.15 K, ±0.02 eV)

### COCC(=O)c1cccc(N(C)C)c1

| ion formed | atom | proton affinity (eV) |
| --- | --- | --- |
| COCC(=O)c1cccc([NH+](C)C)c1 | N | 9.724 |
| COCC(=[OH+])c1cccc(N(C)C)c1 | O | 9.540 |

### NC(=O)c1snnc1SCO

| ion formed | atom | proton affinity (eV) |
| --- | --- | --- |
| NC(=[OH+])c1snnc1SCO | O | 8.982 |
| NC(=O)c1s[nH+]nc1SCO | N | 8.721 |
| NC(=O)c1snnc1[SH+]CO | S | 8.334 |

### CC(=O)OC1CCCC(C=O)C1

| ion formed | atom | proton affinity (eV) |
| --- | --- | --- |
| CC(=[OH+])OC1CCCC(C=O)C1 | O | 9.104 |
| CC(=O)[OH+]C1CCCC(C=O)C1 | O | 8.113 |

### CC(=O)c1ccc(N(C)C)nn1

| ion formed | atom | proton affinity (eV) |
| --- | --- | --- |
| CC(=O)c1ccc(N(C)C)n[nH+]1 | N | 9.950 |
| CC(=O)c1ccc(N(C)C)[nH+]n1 | N | 9.929 |
| CC(=[OH+])c1ccc(N(C)C)nn1 | O | 9.480 |
| CC(=O)c1ccc([NH+](C)C)nn1 | N | 9.216 |

### CSC(C)(C)CCc1ccccc1

| ion formed | atom | proton affinity (eV) |
| --- | --- | --- |
| C[SH+]C(C)(C)CCc1ccccc1 | S | 9.281 |